Bond lengths and angles (calculated, isolated molecules, atoms numbered as in the SMILES, hydrogens last)

**NS(=O)(=O)[C@@H]1S[C@H](O)S[C@H]1O**

bond: length (Å)
- N1-S2: 1.632
- S2=O3: 1.427
- S2=O4: 1.433
- S2-C5: 1.798
- C5-S6: 1.790
- S6-C7: 1.833
- C7-O8: 1.378
- C7-S9: 1.833
- S9-C10: 1.812
- C10-O11: 1.401
- C10-C5: 1.534

angle: value (degrees)
- N1-S2-O3: 107.8
- N1-S2-O4: 108.5
- N1-S2-C5: 101.8
- O3-S2-O4: 120.9
- O3-S2-C5: 106.9
- O4-S2-C5: 109.3
- S2-C5-S6: 113.6
- S2-C5-C10: 112.7
- S6-C5-C10: 108.9
- C5-S6-C7: 96.3
- S6-C7-O8: 115.4
- S6-C7-S9: 107.8
- O8-C7-S9: 112.7
- C7-S9-C10: 99.7

**COCN(C)[C@@H]1SC[C@@H](SC)c2nsnc21**

bond: length (Å)
- C1-O2: 1.410
- O2-C3: 1.426
- C3-N4: 1.416
- N4-C5: 1.452
- N4-C6: 1.444
- C6-S7: 1.843
- S7-C8: 1.804
- C8-C9: 1.521
- C9-S10: 1.825
- S10-C11: 1.802
- C9-C12: 1.495
- C12:N13: 1.326
- N13:S14: 1.627
- S14:N15: 1.622
- N15:C16: 1.324
- C16-C6: 1.504
- C16:C12: 1.428

angle: value (degrees)
- C1-O2-C3: 110.8
- O2-C3-N4: 112.8
- C3-N4-C5: 114.6
- C3-N4-C6: 119.7
- C5-N4-C6: 113.6
- N4-C6-S7: 118.0
- N4-C6-C16: 111.2
- S7-C6-C16: 110.6
- C6-S7-C8: 100.2
- S7-C8-C9: 112.2
- C8-C9-S10: 109.5
- C8-C9-C12: 110.9
- S10-C9-C12: 110.4
- C9-S10-C11: 98.9

**COCN(C)[C@@H]1SC[C@H](SC)c2nsnc21**

bond: length (Å)
- C1-O2: 1.412
- O2-C3: 1.425
- C3-N4: 1.417
- N4-C5: 1.451
- N4-C6: 1.441
- C6-S7: 1.843
- S7-C8: 1.802
- C8-C9: 1.525
- C9-S10: 1.818
- S10-C11: 1.802
- C9-C12: 1.504
- C12:N13: 1.326
- N13:S14: 1.622
- S14:N15: 1.621
- N15:C16: 1.325
- C16-C6: 1.502
- C16:C12: 1.428

angle: value (degrees)
- C1-O2-C3: 110.7
- O2-C3-N4: 112.7
- C3-N4-C5: 114.8
- C3-N4-C6: 120.4
- C5-N4-C6: 114.0
- N4-C6-S7: 119.0
- N4-C6-C16: 112.2
- S7-C6-C16: 108.8
- C6-S7-C8: 99.4
- S7-C8-C9: 113.0
- C8-C9-S10: 105.7
- C8-C9-C12: 112.3
- S10-C9-C12: 113.1
- C9-S10-C11: 101.4

**C#CCC(=O)/N=C/CCO**

bond: length (Å)
- C1#C2: 1.205
- C2-C3: 1.459
- C3-C4: 1.520
- C4=O5: 1.205
- C4-N6: 1.410
- N6=C7: 1.274
- C7-C8: 1.491
- C8-C9: 1.519
- C9-O10: 1.413

angle: value (degrees)
- C1-C2-C3: 178.4
- C2-C3-C4: 113.3
- C3-C4-O5: 122.6
- C3-C4-N6: 113.3
- O5-C4-N6: 123.9
- C4-N6-C7: 117.1
- N6-C7-C8: 121.4
- C7-C8-C9: 113.2
- C8-C9-O10: 111.9

**COC[C@@H](c1nnc(S(N)(=O)=O)s1)[C@@H](OCC=O)[N+](=O)[O-]**

bond: length (Å)
- C1-O2: 1.415
- O2-C3: 1.409
- C3-C4: 1.522
- C4-C5: 1.497
- C5:N6: 1.304
- N6:N7: 1.366
- N7:C8: 1.299
- C8-S9: 1.775
- S9-N10: 1.615
- S9=O11: 1.420
- S9=O12: 1.421
- C8:S13: 1.712
- C4-C14: 1.528
- C14-O15: 1.369
- O15-C16: 1.420
- C16-C17: 1.509
- C17=O18: 1.203
- C14-N19: 1.534
- N19=O20: 1.220
- N19-O21: 1.215
- S13:C5: 1.726

angle: value (degrees)
- C1-O2-C3: 112.0
- O2-C3-C4: 107.3
- C3-C4-C5: 111.9
- C3-C4-C14: 109.2
- C5-C4-C14: 111.9
- C4-C5-N6: 121.1
- C4-C5-S13: 124.4
- N6-C5-S13: 114.5
- C5-N6-N7: 112.4
- N6-N7-C8: 111.6
- N7-C8-S9: 121.6
- N7-C8-S13: 115.6
- S9-C8-S13: 122.7
- C8-S9-N10: 104.8

**CN(CC=O)[C@@H]1C[C@@H](B(O)O)c2nn[nH]c21**

bond: length (Å)
- C1-N2: 1.455
- N2-C3: 1.452
- C3-C4: 1.510
- C4=O5: 1.205
- N2-C6: 1.463
- C6-C7: 1.577
- C7-C8: 1.563
- C8-B9: 1.583
- B9-O10: 1.361
- B9-O11: 1.359
- C8-C12: 1.491
- C12:N13: 1.355
- N13:N14: 1.312
- N14:N15: 1.351
- N15:C16: 1.347
- C16-C6: 1.491
- C16:C12: 1.357

angle: value (degrees)
- C1-N2-C3: 110.6
- C1-N2-C6: 111.4
- C3-N2-C6: 113.7
- N2-C3-C4: 110.0
- C3-C4-O5: 124.0
- N2-C6-C7: 117.2
- N2-C6-C16: 112.1
- C7-C6-C16: 99.8
- C6-C7-C8: 109.0
- C7-C8-B9: 116.8
- C7-C8-C12: 100.5
- B9-C8-C12: 113.1
- C8-B9-O10: 118.8
- C8-B9-O11: 121.8